Enthalpies of isomers (computed, gas phase, 298.15 K, ±1 kJ/mol)

C8H13NO4:

isomer	relative enthalpy (kJ/mol)
COC(=O)[C@@H]1CCC[C@@H](/C=N\O)O1	0.0
COC(=O)[C@@H]1CCC[C@H](/C=N\O)O1	0.0
COC(=O)[C@@H]1CCC[C@@H](/C=N/O)O1	1.0
COC(=O)[C@@H]1CCC[C@H](/C=N/O)O1	1.3

C12H18N2O6:

isomer	relative enthalpy (kJ/mol)
CO[C@@H]1OC[C@@H](C(=O)[C@@]2(C#N)CCO[C@@H]2NO)[C@@H]1OC	0.0
CO[C@@H]1OC[C@@H](C(=O)[C@]2(C#N)CCO[C@@H]2NO)[C@@H]1OC	0.3
CO[C@@H]1OC[C@@H](C(=O)[C@@]2(C#N)CCO[C@@H]2NO)[C@H]1OC	4.2
CO[C@@H]1OC[C@@H](C(=O)[C@]2(C#N)CCO[C@H]2NO)[C@@H]1OC	5.7

C13H17N:

isomer	relative enthalpy (kJ/mol)
N[C@@H]1C=CCC[C@H]1Cc1ccccc1	0.0
N[C@@H]1C=CCC[C@@H]1Cc1ccccc1	2.4